Enthalpies of homolysis, calculated (gas phase, 298.15 K, ±0.02 eV)

CC(=O)Oc1cc(Cc2ccccc2)ccn1

{"bond": "C-C", "radicals_formed": "[CH3] + O=[C]Oc1cc(Cc2ccccc2)ccn1", "enthalpy_of_homolysis_ev": 4.005}
{"bond": "C-O", "radicals_formed": "C[C]=O + [O]c1cc(Cc2ccccc2)ccn1", "enthalpy_of_homolysis_ev": 3.491}
{"bond": "C-O", "radicals_formed": "CC([O])=O + [c]1cc(Cc2ccccc2)ccn1", "enthalpy_of_homolysis_ev": 4.279}
{"bond": "C-C", "radicals_formed": "CC(=O)Oc1c[c]ccn1 + [CH2]c1ccccc1", "enthalpy_of_homolysis_ev": 3.974}
{"bond": "C-C", "radicals_formed": "[CH2]c1ccnc(OC(C)=O)c1 + [c]1ccccc1", "enthalpy_of_homolysis_ev": 3.994}
{"bond": "C-H", "radicals_formed": "[CH2]C(=O)Oc1cc(Cc2ccccc2)ccn1 + [H]", "enthalpy_of_homolysis_ev": 4.286}
{"bond": "C-H", "radicals_formed": "CC(=O)Oc1[c]c(Cc2ccccc2)ccn1 + [H]", "enthalpy_of_homolysis_ev": 4.929}
{"bond": "C-H", "radicals_formed": "CC(=O)Oc1cc([CH]c2ccccc2)ccn1 + [H]", "enthalpy_of_homolysis_ev": 3.600}
{"bond": "C-H", "radicals_formed": "CC(=O)Oc1cc(Cc2[c]cccc2)ccn1 + [H]", "enthalpy_of_homolysis_ev": 4.882}
{"bond": "C-H", "radicals_formed": "CC(=O)Oc1cc(Cc2c[c]ccc2)ccn1 + [H]", "enthalpy_of_homolysis_ev": 4.880}
{"bond": "C-H", "radicals_formed": "CC(=O)Oc1cc(Cc2cc[c]cc2)ccn1 + [H]", "enthalpy_of_homolysis_ev": 4.898}
{"bond": "C-H", "radicals_formed": "CC(=O)Oc1cc(Cc2ccccc2)[c]cn1 + [H]", "enthalpy_of_homolysis_ev": 4.966}
{"bond": "C-H", "radicals_formed": "CC(=O)Oc1cc(Cc2ccccc2)c[c]n1 + [H]", "enthalpy_of_homolysis_ev": 4.702}

CC(=O)Oc1cc(F)ccn1

{"bond": "C-C", "radicals_formed": "[CH3] + O=[C]Oc1cc(F)ccn1", "enthalpy_of_homolysis_ev": 4.013}
{"bond": "C-O", "radicals_formed": "C[C]=O + [O]c1cc(F)ccn1", "enthalpy_of_homolysis_ev": 3.528}
{"bond": "C-O", "radicals_formed": "CC([O])=O + Fc1c[c]ncc1", "enthalpy_of_homolysis_ev": 4.258}
{"bond": "C-F", "radicals_formed": "CC(=O)Oc1c[c]ccn1 + [F]", "enthalpy_of_homolysis_ev": 5.476}
{"bond": "C-H", "radicals_formed": "[CH2]C(=O)Oc1cc(F)ccn1 + [H]", "enthalpy_of_homolysis_ev": 4.280}
{"bond": "C-H", "radicals_formed": "CC(=O)Oc1[c]c(F)ccn1 + [H]", "enthalpy_of_homolysis_ev": 5.077}
{"bond": "C-H", "radicals_formed": "CC(=O)Oc1cc(F)[c]cn1 + [H]", "enthalpy_of_homolysis_ev": 5.064}
{"bond": "C-H", "radicals_formed": "CC(=O)Oc1cc(F)c[c]n1 + [H]", "enthalpy_of_homolysis_ev": 4.710}

CC(=O)Oc1cc(N)ccn1

{"bond": "C-C", "radicals_formed": "[CH3] + Nc1ccnc(O[C]=O)c1", "enthalpy_of_homolysis_ev": 3.978}
{"bond": "C-O", "radicals_formed": "C[C]=O + Nc1ccnc([O])c1", "enthalpy_of_homolysis_ev": 3.517}
{"bond": "C-O", "radicals_formed": "CC([O])=O + Nc1c[c]ncc1", "enthalpy_of_homolysis_ev": 4.273}
{"bond": "C-N", "radicals_formed": "CC(=O)Oc1c[c]ccn1 + [NH2]", "enthalpy_of_homolysis_ev": 4.634}
{"bond": "C-H", "radicals_formed": "[CH2]C(=O)Oc1cc(N)ccn1 + [H]", "enthalpy_of_homolysis_ev": 4.274}
{"bond": "C-H", "radicals_formed": "CC(=O)Oc1[c]c(N)ccn1 + [H]", "enthalpy_of_homolysis_ev": 4.946}
{"bond": "N-H", "radicals_formed": "CC(=O)Oc1cc([NH])ccn1 + [H]", "enthalpy_of_homolysis_ev": 4.194}
{"bond": "C-H", "radicals_formed": "CC(=O)Oc1cc(N)[c]cn1 + [H]", "enthalpy_of_homolysis_ev": 4.977}
{"bond": "C-H", "radicals_formed": "CC(=O)Oc1cc(N)c[c]n1 + [H]", "enthalpy_of_homolysis_ev": 4.694}